## Enthalpies of isomers of C7H15NSi (computed, gas phase, 298.15 K, ±0.008 eV)

isomer: ΔH relative to the lowest isomer listed (eV)
CN(C)[C@H]1C[C@@H]1/C=C/[SiH3]: 0.000
CN(C)[C@H]1C[C@H]1/C=C/[SiH3]: 0.005
CN(C)[C@H]1C[C@@H]1/C=C\[SiH3]: 0.065
CN(C)[C@H]1C[C@H]1/C=C\[SiH3]: 0.071